# Conformers of CC(=O)O[C@@H]1CCC=C[C@@H]1c1ccc(Cl)cc1, calculated (gas phase, atoms numbered as in the SMILES, hydrogens last, ±0.1 kcal/mol)

conformer,shape,relative energy (kcal/mol)
1,C1-C2-O4-C5 -178°; C2-O4-C5-C6 -164°; C9-C10-C11-C12 142°,0.00
2,C1-C2-O4-C5 -178°; C2-O4-C5-C6 -86°; C9-C10-C11-C12 -37°,0.89
3,C1-C2-O4-C5 179°; C2-O4-C5-C6 -80°; C9-C10-C11-C12 -32°,1.03